A distorted molecule, computed positions (Å), relaxed positions (Å), forces (eV/Å, ±0.009) and work on the way back, half of force times distance (eV). Atoms in the order of the SMILES, hydrogens last

# O=C(/C=C\Cc1ccccc1)CBr

{"atoms": ["O", "C", "C", "C", "C", "C", "C", "C", "C", "C", "C", "C", "Br", "H", "H", "H", "H", "H", "H", "H", "H", "H", "H", "H"],
 "positions": [[1.23, -2.23, -0.083], [1.12, -2.07, -1.284], [0.717, -0.806, -1.931], [0.719, 0.407, -1.357], [1.139, 0.766, 0.036], [-0.076, 1.089, 0.874], [-0.561, 2.393, 0.959], [-1.703, 2.678, 1.702], [-2.369, 1.657, 2.371], [-1.89, 0.355, 2.292], [-0.753, 0.07, 1.545], [1.358, -3.242, -2.211], [2.637, -2.886, -3.287], [0.414, -0.887, -2.967], [0.367, 1.236, -1.963], [1.699, -0.046, 0.489], [1.78, 1.649, -0.018], [-0.038, 3.191, 0.447], [-2.067, 3.694, 1.761], [-3.253, 1.878, 2.953], [-2.4, -0.442, 2.815], [-0.378, -0.943, 1.476], [0.487, -3.443, -2.83], [1.646, -4.116, -1.639]],
 "relaxed_positions": [[1.23, -2.23, -0.083], [1.12, -2.07, -1.284], [0.717, -0.806, -1.931], [0.719, 0.407, -1.357], [1.139, 0.766, 0.036], [-0.076, 1.089, 0.874], [-0.561, 2.393, 0.959], [-1.703, 2.678, 1.702], [-2.369, 1.657, 2.371], [-1.89, 0.355, 2.292], [-0.753, 0.07, 1.545], [1.358, -3.242, -2.211], [2.812, -2.837, -3.434], [0.414, -0.887, -2.967], [0.367, 1.236, -1.963], [1.699, -0.046, 0.489], [1.78, 1.649, -0.018], [-0.038, 3.191, 0.447], [-2.067, 3.694, 1.761], [-3.253, 1.878, 2.953], [-2.4, -0.442, 2.815], [-0.378, -0.943, 1.476], [0.487, -3.443, -2.83], [1.646, -4.116, -1.639]],
 "forces": [[0.066, 0.117, -0.006], [-0.495, -0.207, 0.513], [0.061, 0.077, -0.015], [0.0, -0.047, -0.007], [0.035, 0.005, -0.024], [-0.024, 0.0, 0.009], [-0.024, 0.007, 0.022], [0.025, -0.024, -0.015], [-0.011, 0.046, 0.0], [0.037, -0.054, -0.012], [-0.018, -0.002, 0.007], [-4.25, -1.32, 3.379], [5.539, 1.512, -4.607], [-0.014, 0.006, -0.011], [-0.021, 0.008, 0.003], [-0.002, 0.001, -0.002], [0.0, 0.002, 0.005], [0.0, 0.003, -0.003], [0.002, 0.009, 0.003], [-0.003, -0.001, 0.0], [-0.002, 0.008, -0.005], [-0.002, 0.007, 0.003], [-0.397, -0.125, 0.443], [-0.496, -0.029, 0.32]],
 "work": [[0.0], [0.0], [0.0], [0.0], [0.0], [0.0], [0.0], [0.0], [0.0], [0.0], [0.0], [0.0], [0.86], [0.0], [0.0], [0.0], [0.0], [0.0], [0.0], [0.0], [0.0], [0.0], [0.0], [0.0]]}

Sum of the work: 0.860 eV. Energy above the relaxed shape: 0.715 eV